Conformers of CN(/C=C\B(O)O)Cc1ccc([N+](=O)[O-])cc1 (computed, isolated molecules, atoms numbered as in the SMILES, hydrogens last, machine-learned potential, ±0.004 eV)

{"conformer": "1", "shape": "C1-N2-C3-C4 111°; C3-C4-B5-O6 0°; C4-B5-O6-H23 1°; C4-B5-O7-H24 -179°; C1-N2-C8-C9 -175°", "delta_e_ev": 0.000}
{"conformer": "2", "shape": "C1-N2-C3-C4 12°; C3-C4-B5-O6 23°; C4-B5-O6-H23 177°; C4-B5-O7-H24 7°; C1-N2-C8-C9 -76°", "delta_e_ev": 0.023}
{"conformer": "3", "shape": "C1-N2-C3-C4 12°; C3-C4-B5-O6 21°; C4-B5-O6-H23 177°; C4-B5-O7-H24 -173°; C1-N2-C8-C9 -75°", "delta_e_ev": 0.174}